Enthalpies of isomers (calculated, gas phase, 298.15 K, machine-learned potential, ±1 kJ/mol)

C8H11NO

isomer,enthalpy above the lowest of these (kJ/mol)
C#C/C=C\[C@@H](C=O)N(C)C,0
C#C/C=C/[C@@H](C=O)N(C)C,2

C7H9ClN4O4

isomer,enthalpy above the lowest of these (kJ/mol)
O=C(ON[C@@H]1CCC[C@@H]1Cl)Oc1nnon1,0
O=C(ON[C@@H]1CCC[C@H]1Cl)Oc1nnon1,4